Geometry and vibrations (computed, isolated molecules, Å, at the energy minimum):

C[S@@](=O)/C=C(\O)CN, C4H9NO2S

17
C4H9NO2S
C 0.480 1.905 -2.135
S -0.045 2.091 -0.427
O -1.538 1.916 -0.451
C 0.624 0.601 0.221
C -0.114 -0.521 0.349
O -1.384 -0.647 -0.050
C 0.413 -1.769 0.999
N -0.319 -2.171 2.193
H 0.087 0.966 -2.517
H 0.077 2.751 -2.687
H 1.568 1.915 -2.167
H 1.630 0.655 0.608
H -1.711 0.253 -0.295
H 0.348 -2.580 0.272
H 1.463 -1.632 1.249
H -0.286 -1.429 2.880
H -1.294 -2.301 1.958

Harmonic vibrations (cm^-1): 49, 69, 116, 221, 236, 257, 304, 331, 347, 393, 444, 564, 686, 700, 728, 786, 879, 885, 909, 951, 958, 978, 1041, 1116, 1156, 1180, 1332, 1368, 1372, 1397, 1454, 1465, 1481, 1485, 1670, 1676, 3044, 3057, 3114, 3153, 3158, 3214, 3282, 3502, 3586
Zero-point energy: 85.9 kcal/mol
Entropy at 298.15 K (vibrations below 60 cm^-1 counted as 60): 398.8 J/(mol K)
Rotational constants (GHz): 3.911, 0.933, 0.870

C=C[C@@H](S/C=C/SC)C(C)(C)C, C10H18S2

30
C10H18S2
C 1.113 2.275 1.175
C 0.022 1.514 1.267
C -0.461 0.623 0.170
S -0.261 -1.124 0.706
C 1.483 -1.217 0.749
C 2.135 -2.322 0.368
S 3.835 -2.549 0.706
C 4.332 -3.376 -0.817
C -1.924 0.879 -0.265
C -2.918 0.551 0.848
C -2.052 2.357 -0.637
C -2.245 0.037 -1.499
H 1.442 2.889 2.000
H 1.702 2.302 0.266
H -0.541 1.490 2.193
H 0.176 0.755 -0.707
H 2.013 -0.374 1.180
H 1.607 -3.156 -0.083
H 4.257 -2.704 -1.668
H 3.720 -4.260 -0.985
H 5.366 -3.683 -0.688
H -2.881 -0.503 1.122
H -2.730 1.143 1.744
H -3.930 0.774 0.509
H -1.888 3.002 0.224
H -3.052 2.553 -1.027
H -1.328 2.631 -1.406
H -2.188 -1.029 -1.286
H -3.253 0.262 -1.848
H -1.549 0.259 -2.310

Harmonic vibrations (cm^-1): 30, 36, 56, 71, 96, 114, 135, 167, 186, 212, 230, 244, 259, 269, 298, 321, 343, 351, 374, 394, 413, 441, 509, 647, 733, 762, 792, 813, 828, 854, 914, 935, 951, 954, 957, 964, 978, 993, 1000, 1017, 1044, 1054, 1152, 1188, 1211, 1255, 1266, 1280, 1294, 1317, 1337, 1358, 1403, 1407, 1433, 1460, 1476, 1485, 1489, 1491, 1491, 1510, 1512, 1522, 1601, 1681, 3028, 3030, 3034, 3045, 3048, 3100, 3104, 3108, 3114, 3118, 3122, 3137, 3140, 3147, 3151, 3154, 3164, 3234
Zero-point energy: 160.6 kcal/mol
Entropy at 298.15 K (vibrations below 60 cm^-1 counted as 60): 534.9 J/(mol K)
Rotational constants (GHz): 1.381, 0.296, 0.273

C=C[C@@H](S/C=C\SC)C(C)(C)C, C10H18S2

30
C10H18S2
C -0.620 -2.857 0.789
C -0.089 -1.716 1.228
C 0.468 -0.663 0.328
S -0.599 0.829 0.440
C -2.055 0.202 -0.287
C -2.905 0.976 -0.977
S -2.646 2.675 -1.278
C -3.930 2.949 -2.513
C 1.939 -0.278 0.620
C 2.442 0.674 -0.465
C 2.095 0.382 1.989
C 2.778 -1.555 0.576
H -0.648 -3.092 -0.268
H -1.034 -3.585 1.472
H -0.085 -1.497 2.290
H 0.413 -1.007 -0.707
H -2.293 -0.836 -0.094
H -3.837 0.561 -1.340
H -4.912 2.727 -2.102
H -3.748 2.350 -3.401
H -3.887 4.002 -2.777
H 1.882 1.608 -0.473
H 3.494 0.906 -0.295
H 2.351 0.217 -1.452
H 1.750 -0.269 2.793
H 3.148 0.601 2.169
H 1.543 1.320 2.049
H 2.655 -2.071 -0.378
H 2.498 -2.246 1.370
H 3.833 -1.306 0.694

Harmonic vibrations (cm^-1): 22, 30, 42, 61, 90, 102, 154, 160, 204, 212, 234, 248, 260, 273, 300, 325, 350, 366, 411, 434, 444, 506, 571, 649, 669, 721, 752, 773, 813, 848, 911, 914, 934, 951, 954, 965, 975, 993, 1002, 1020, 1045, 1055, 1152, 1175, 1190, 1254, 1266, 1280, 1316, 1324, 1337, 1360, 1403, 1408, 1434, 1459, 1479, 1486, 1489, 1491, 1492, 1510, 1512, 1522, 1594, 1680, 3027, 3029, 3034, 3046, 3050, 3099, 3103, 3107, 3113, 3117, 3123, 3138, 3140, 3151, 3162, 3163, 3180, 3233
Zero-point energy: 160.6 kcal/mol
Entropy at 298.15 K (vibrations below 60 cm^-1 counted as 60): 532.7 J/(mol K)
Rotational constants (GHz): 1.311, 0.337, 0.295